Calculated deprotonation enthalpies (gas phase, 298.15 K, ±0.6 kcal/mol)

C#Cc1cccc(S(=O)(=O)NCC=C)c1:

ion formed: atom; deprotonation enthalpy (kcal/mol)
C#Cc1cccc(S(=O)(=O)[N-]CC=C)c1: N; 338.9
[C-]#Cc1cccc(S(=O)(=O)NCC=C)c1: C; 361.9

C#Cc1cccc(S(=O)(=O)NCC=O)c1:

C#Cc1cccc(S(=O)(=O)[N-]CC=O)c1: N; 333.8
C#Cc1cccc(S(=O)(=O)N[CH-]C=O)c1: C; 338.4
[C-]#Cc1cccc(S(=O)(=O)NCC=O)c1: C; 360.3

C#Cc1cccc(S(=O)(=O)NCCO)c1:

C#Cc1cccc(S(=O)(=O)[N-]CCO)c1: N; 334.4
[C-]#Cc1cccc(S(=O)(=O)NCCO)c1: C; 360.2

C#Cc1cccc(S(=O)(=O)NCCl)c1:

C#Cc1cccc(S(=O)(=O)[N-]CCl)c1: N; 329.0
[C-]#Cc1cccc(S(=O)(=O)NCCl)c1: C; 362.3

C#Cc1cccc(S(=O)(=O)NCF)c1:

C#Cc1cccc(S(=O)(=O)[N-]CF)c1: N; 333.5
[C-]#Cc1cccc(S(=O)(=O)NCF)c1: C; 362.6

C#Cc1cccc(S(=O)(=O)NCN(C)C)c1:

C#Cc1cccc(S(=O)(=O)[N-]CN(C)C)c1: N; 338.3
[C-]#Cc1cccc(S(=O)(=O)NCN(C)C)c1: C; 362.0

C#Cc1cccc(S(=O)(=O)NCN)c1:

C#Cc1cccc(S(=O)(=O)[N-]CN)c1: N; 338.1
[C-]#Cc1cccc(S(=O)(=O)NCN)c1: C; 361.4

C#Cc1cccc(S(=O)(=O)NCO)c1:

C#Cc1cccc(S(=O)(=O)[N-]CO)c1: N; 335.7
[C-]#Cc1cccc(S(=O)(=O)NCO)c1: C; 361.4